## Electron affinities of radicals, computed (isolated molecules, 298.15 K, from a machine-learned potential, ±2 kJ/mol)

radical: anion, electron affinity (kJ/mol)
O=C(O)C1=Cc2cccc(Cl)c2[N]1: O=C(O)c1cc2cccc(Cl)c2[n-]1, 334
[O]C(=O)c1cc2cccc(Cl)c2[nH]1: O=C([O-])c1cc2cccc(Cl)c2[nH]1, 394